**Calculated vibrations (gas phase, harmonic)**

CCO[C@@H]1C[C@@H]2CS[C@@H](NC(C)=O)C[C@]2(F)C1, C12H20FNO2S

Vibrational wavenumbers, cm⁻¹: 30, 42, 58, 61, 75, 78, 106, 138, 155, 198, 212, 237, 252, 255, 274, 322, 335, 383, 395, 450, 458, 468, 483, 494, 553, 554, 606, 652, 657, 664, 722, 747, 764, 824, 846, 855, 859, 923, 928, 973, 989, 1003, 1012, 1032, 1042, 1059, 1068, 1080, 1097, 1110, 1126, 1155, 1167, 1178, 1191, 1208, 1232, 1247, 1267, 1284, 1294, 1301, 1308, 1312, 1330, 1338, 1356, 1370, 1379, 1391, 1406, 1410, 1415, 1445, 1469, 1472, 1479, 1483, 1493, 1496, 1502, 1509, 1534, 1544, 1752, 2989, 3019, 3020, 3023, 3042, 3048, 3051, 3055, 3060, 3068, 3101, 3104, 3111, 3116, 3122, 3131, 3135, 3137, 3154, 3645
Zero-point energy: 198.1 kcal/mol
Entropy at 298.15 K (vibrations below 60 cm^-1 counted as 60): 567.8 J/(mol K)
Rotational constants (GHz): 0.782, 0.228, 0.224

CCO[C@@H]1C[C@H]2CS[C@@H](NC(C)=O)C[C@@]2(F)C1, C12H20FNO2S

Vibrational wavenumbers, cm⁻¹: 16, 21, 29, 53, 67, 68, 102, 134, 147, 165, 219, 231, 249, 260, 274, 298, 330, 366, 372, 425, 453, 469, 477, 497, 527, 555, 615, 618, 654, 682, 701, 732, 768, 824, 847, 869, 885, 919, 938, 968, 990, 999, 1011, 1042, 1059, 1062, 1072, 1100, 1117, 1134, 1140, 1145, 1171, 1178, 1191, 1206, 1222, 1245, 1257, 1269, 1296, 1306, 1308, 1310, 1325, 1343, 1344, 1365, 1382, 1394, 1404, 1410, 1413, 1445, 1464, 1470, 1477, 1489, 1492, 1496, 1497, 1509, 1534, 1543, 1764, 2987, 3002, 3022, 3029, 3031, 3050, 3054, 3054, 3059, 3068, 3081, 3107, 3111, 3112, 3126, 3128, 3130, 3136, 3168, 3632
Zero-point energy: 197.7 kcal/mol
Entropy at 298.15 K (vibrations below 60 cm^-1 counted as 60): 575.1 J/(mol K)
Rotational constants (GHz): 0.997, 0.183, 0.181

CCO[C@@H]1C[C@H]2CS[C@H](NC(C)=O)C[C@@]2(F)C1, C12H20FNO2S

Vibrational wavenumbers, cm⁻¹: 26, 33, 45, 56, 67, 69, 106, 121, 161, 179, 228, 243, 252, 264, 280, 286, 338, 352, 379, 442, 447, 462, 466, 474, 488, 548, 604, 651, 660, 676, 714, 772, 785, 824, 833, 871, 910, 914, 933, 958, 968, 992, 1000, 1041, 1059, 1065, 1087, 1092, 1102, 1127, 1145, 1156, 1166, 1175, 1190, 1196, 1235, 1247, 1256, 1262, 1279, 1298, 1307, 1313, 1322, 1326, 1347, 1370, 1382, 1392, 1393, 1407, 1411, 1446, 1464, 1476, 1478, 1483, 1492, 1494, 1496, 1509, 1533, 1542, 1762, 2984, 2991, 3019, 3035, 3040, 3051, 3054, 3064, 3070, 3083, 3084, 3099, 3108, 3121, 3125, 3129, 3131, 3136, 3168, 3629
Zero-point energy: 197.7 kcal/mol
Entropy at 298.15 K (vibrations below 60 cm^-1 counted as 60): 574.3 J/(mol K)
Rotational constants (GHz): 0.806, 0.200, 0.186

CCO[C@@H]1C[C@@H]2CSC[C@H]2N[C@@H]1Sc1ncc(NO)c(C)n1, C14H22N4O2S2

Vibrational wavenumbers, cm⁻¹: 18, 29, 43, 54, 70, 74, 80, 94, 109, 115, 149, 157, 188, 204, 209, 221, 246, 251, 277, 284, 300, 326, 349, 381, 388, 397, 436, 450, 464, 502, 530, 539, 550, 559, 583, 608, 642, 674, 738, 746, 757, 759, 784, 813, 824, 850, 886, 902, 908, 921, 933, 954, 958, 1003, 1035, 1044, 1048, 1054, 1057, 1072, 1095, 1102, 1130, 1145, 1155, 1168, 1172, 1176, 1187, 1194, 1228, 1232, 1242, 1253, 1254, 1281, 1301, 1305, 1306, 1313, 1330, 1369, 1372, 1374, 1385, 1392, 1396, 1407, 1409, 1412, 1443, 1456, 1470, 1484, 1491, 1492, 1494, 1496, 1502, 1504, 1509, 1533, 1593, 1638, 2957, 2985, 2991, 3020, 3028, 3030, 3037, 3050, 3059, 3063, 3087, 3095, 3112, 3121, 3123, 3130, 3138, 3163, 3215, 3504, 3524, 3825
Zero-point energy: 228.8 kcal/mol
Entropy at 298.15 K (vibrations below 60 cm^-1 counted as 60): 658.2 J/(mol K)
Rotational constants (GHz): 0.299, 0.136, 0.105